# Computed conformers of CP(C)CC(C#N)C#N (isolated molecules, atoms numbered as in the SMILES, hydrogens last, ±0.1 kcal/mol)

conformer,shape,ΔE (kcal/mol)
1,C1-P2-C4-C5 91°; P2-C4-C5-C6 171°,0.00
2,C1-P2-C4-C5 164°; P2-C4-C5-C6 -64°,1.01
3,C1-P2-C4-C5 81°; P2-C4-C5-C6 66°,1.09
4,C1-P2-C4-C5 44°; P2-C4-C5-C6 158°,1.63
5,C1-P2-C4-C5 -52°; P2-C4-C5-C6 -64°,2.97